**Dissociation curves of C=CCC(=O)O and CC (ethane), H···C (computed, isolated molecules, molecules kept rigid in the shapes that they have in contact, zero with the same shapes far apart, ±0.1 kcal/mol)**

distance (Å): energy (kcal/mol)
- 2.04: -0.5
- 2.24: -1.9
- 2.44: -2.1
- 2.64: -2.0
- 2.84: -1.7
- 3.14: -1.2
- 3.44: -0.8
- 3.94: -0.4
- 4.44: -0.3
- 5.44: -0.1
- 6.44: 0.0
- 8.44: 0.0